**Reaction enthalpies from bond strengths (calculated, gas phase, 298.15 K, bond dissociation enthalpies in kcal/mol, machine-learned potential, ±0.4 kcal/mol)**

N=C=NCCl + hydrogen fluoride (F) → N=C=NC(F)Cl + hydrogen ([H][H]): ΔH 17.5 kcal/mol
  broken: C-H in N=C=NCCl 90.4, F-H in hydrogen fluoride (F) 136.3
  formed: C-F in N=C=NC(F)Cl 105.1, H-H in hydrogen ([H][H]) 104.1